## Calculated conformers (isolated molecules, atoms numbered as in the SMILES, hydrogens last, machine-learned potential, ±0.1 kcal/mol)

### CNS(=O)(=O)c1cc(OC)ccc1Cl

conformer,shape,energy above the lowest (kcal/mol)
1,C1-N2-S3-O4 176°; N2-S3-C6-C7 -122°; C7-C8-O9-C10 0°,0.00
2,C1-N2-S3-O4 19°; N2-S3-C6-C7 119°; C7-C8-O9-C10 2°,2.32
3,C1-N2-S3-O4 -11°; N2-S3-C6-C7 -121°; C7-C8-O9-C10 -1°,2.83
4,C1-N2-S3-O4 -20°; N2-S3-C6-C7 -119°; C7-C8-O9-C10 180°,3.04

### CNS(=O)(=O)c1nc(C(=O)OC)n[nH]1

conformer,shape,energy above the lowest (kcal/mol)
1,C1-N2-S3-O4 -49°; N2-S3-C6-N7 43°; N7-C8-C9-O10 -8°; C8-C9-O11-C12 180°,0.00
2,C1-N2-S3-O4 -176°; N2-S3-C6-N7 -47°; N7-C8-C9-O10 -175°; C8-C9-O11-C12 -179°,0.26
3,C1-N2-S3-O4 178°; N2-S3-C6-N7 52°; N7-C8-C9-O10 -3°; C8-C9-O11-C12 180°,0.42
4,C1-N2-S3-O4 -45°; N2-S3-C6-N7 -56°; N7-C8-C9-O10 178°; C8-C9-O11-C12 -180°,0.70

### CNS(=O)(=O)c1nc(COc2coc(N(C)CN)c2)ccc1CN

conformer,shape,energy above the lowest (kcal/mol)
1,C1-N2-S3-O4 180°; N2-S3-C6-N7 -31°; N7-C8-C9-O10 -178°; C8-C9-O10-C11 178°; C9-O10-C11-C12 1°,0.00
2,C1-N2-S3-O4 50°; N2-S3-C6-N7 -36°; N7-C8-C9-O10 79°; C8-C9-O10-C11 -84°; C9-O10-C11-C12 -11°,0.50
3,C1-N2-S3-O4 46°; N2-S3-C6-N7 -19°; N7-C8-C9-O10 -179°; C8-C9-O10-C11 178°; C9-O10-C11-C12 1°,0.59
4,C1-N2-S3-O4 -42°; N2-S3-C6-N7 2°; N7-C8-C9-O10 -33°; C8-C9-O10-C11 88°; C9-O10-C11-C12 -7°,0.94
5,C1-N2-S3-O4 171°; N2-S3-C6-N7 2°; N7-C8-C9-O10 -68°; C8-C9-O10-C11 78°; C9-O10-C11-C12 -122°; hydrogen bond N24-H···O4 2.24 Å,1.16

### CNS(=O)(=O)c1ncc[nH]1

conformer,shape,energy above the lowest (kcal/mol)
1,C1-N2-S3-O4 52°; N2-S3-C6-N7 -47°,0.00
2,C1-N2-S3-O4 -27°; N2-S3-C6-N7 -68°,2.22
3,C1-N2-S3-O4 52°; N2-S3-C6-N7 68°,4.16

### CNS(=O)(=O)c1nnc([Si](C)(C)C)s1

conformer,shape,energy above the lowest (kcal/mol)
1,C1-N2-S3-O4 -48°; N2-S3-C6-N7 26°; N8-C9-Si10-C11 68°,0.00
2,C1-N2-S3-O4 47°; N2-S3-C6-N7 -25°; N8-C9-Si10-C11 -51°,0.00
3,C1-N2-S3-O4 179°; N2-S3-C6-N7 22°; N8-C9-Si10-C11 -97°,0.16
4,C1-N2-S3-O4 24°; N2-S3-C6-N7 67°; N8-C9-Si10-C11 75°,2.65

### CNS(=O)(=O)c1nnnn1C(=O)O[C@H](OC(F)(F)F)C(C)(C)C

conformer,shape,energy above the lowest (kcal/mol)
1,C1-N2-S3-O4 -42°; N2-S3-C6-N7 8°; N9-N10-C11-O12 -11°; N10-C11-O13-C14 170°; C11-O13-C14-O15 -116°,0.00
2,C1-N2-S3-O4 177°; N2-S3-C6-N7 -6°; N9-N10-C11-O12 13°; N10-C11-O13-C14 174°; C11-O13-C14-O15 -114°,0.14
3,C1-N2-S3-O4 -180°; N2-S3-C6-N7 -116°; N9-N10-C11-O12 156°; N10-C11-O13-C14 176°; C11-O13-C14-O15 -114°; hydrogen bond N2-H···O12 2.14 Å,1.39
4,C1-N2-S3-O4 43°; N2-S3-C6-N7 114°; N9-N10-C11-O12 -150°; N10-C11-O13-C14 -177°; C11-O13-C14-O15 -121°; hydrogen bond N2-H···O12 2.16 Å,1.88
5,C1-N2-S3-O4 -175°; N2-S3-C6-N7 -1°; N9-N10-C11-O12 3°; N10-C11-O13-C14 -171°; C11-O13-C14-O15 34°,4.84